Reaction energies, calculated (gas phase, 298.15 K, machine-learned potential, ±0.03 eV)

{"reaction": "C=C(C)CCCC(N)=O + hydrogen, [H][H] → CC(C)CCCC(N)=O", "type": "hydrogenation of the C=C bond", "heat_of_reaction_ev": -1.183, "gibbs_energy_of_reaction_ev": -0.837}
{"reaction": "C=C(C)CCCC(N)=O + hydrogen chloride, Cl → CC(CCl)CCCC(N)=O", "type": "addition of hydrogen chloride to the C=C bond", "heat_of_reaction_ev": -0.536, "gibbs_energy_of_reaction_ev": -0.081}
{"reaction": "C=C(C)CCCC(N)=O + bromine, BrBr → CC(Br)(CBr)CCCC(N)=O", "type": "addition of bromine to the C=C bond", "heat_of_reaction_ev": -1.265, "gibbs_energy_of_reaction_ev": -0.776}
{"reaction": "C=C(C)CCCC(N)=O + water, O → C=C(C)CCCC(=O)O + ammonia, N", "type": "hydrolysis of the C(=O)-N bond", "heat_of_reaction_ev": 0.035, "gibbs_energy_of_reaction_ev": 0.032}
{"reaction": "C=C(C)CCCC1CO1 + water, O → CC(CO)CCCC1CO1", "type": "addition of water to the C=C bond", "heat_of_reaction_ev": -0.258, "gibbs_energy_of_reaction_ev": 0.218}
{"reaction": "C=C(C)CCCC1CO1 + methane, C → isobutene, C=C(C)C + CCCC1CO1", "type": "exchange of groups with methane", "heat_of_reaction_ev": 0.101, "gibbs_energy_of_reaction_ev": 0.021}
{"reaction": "C=C(C)CCCC1CO1 + methane, C → C=C(C)CCC + methyloxirane, CC1CO1", "type": "exchange of groups with methane", "heat_of_reaction_ev": 0.127, "gibbs_energy_of_reaction_ev": 0.038}
{"reaction": "C=C(C)CCCC1CO1 + hydrogen chloride, Cl → CC(CCl)CCCC1CO1", "type": "addition of hydrogen chloride to the C=C bond", "heat_of_reaction_ev": -0.543, "gibbs_energy_of_reaction_ev": -0.067}